**Interaction energies of O=C=NC[SiH3] and methanol (CO), C···O (calculated, gas phase, molecules kept rigid in the shapes that they have in contact, zero with the same shapes far apart, from a machine-learned potential, ±0.1 kcal/mol)**

distance (Å): energy (kcal/mol)
2.48: -3.2
2.68: -5.1
2.88: -5.6
3.08: -5.3
3.28: -4.8
3.58: -3.9
3.88: -3.1
4.38: -2.0
4.88: -1.4
5.88: -0.6
6.88: -0.4
8.88: -0.1